# Calculated conformers (gas phase, atoms numbered as in the SMILES, hydrogens last, from a machine-learned potential, ±0.004 eV)

## NS(=O)(=O)c1ncnc(/N=N/[C@H]2CSCN2)n1

conformer: shape, relative energy (eV)
1: H18-N1-S2-O3 47°; N1-S2-C5-N6 178°; N8-C9-N10-N11 -131°; N10-N11-C12-C13 105°, 0.000
2: H18-N1-S2-O3 42°; N1-S2-C5-N6 164°; N8-C9-N10-N11 54°; N10-N11-C12-C13 99°, 0.013
3: H18-N1-S2-O3 -176°; N1-S2-C5-N6 -169°; N8-C9-N10-N11 120°; N10-N11-C12-C13 96°, 0.015
4: H18-N1-S2-O3 -125°; N1-S2-C5-N6 -131°; N8-C9-N10-N11 -63°; N10-N11-C12-C13 97°, 0.077
5: H18-N1-S2-O3 11°; N1-S2-C5-N6 -135°; N8-C9-N10-N11 85°; N10-N11-C12-C13 102°, 0.080

## O=C(O[C@]1(B(O)O)CNCOC1)[C@H]1C[C@H]2CCS[C@@H]2CN1

1: O1-C2-O3-C4 -1°; C2-O3-C4-B5 39°; O3-C4-B5-O6 54°; C4-B5-O6-H22 180°; C4-B5-O7-H23 -177°; O3 on C4 equatorial; B5 on C4 axial; C2 on C13 equatorial; C16 on C15 equatorial; S18 on C19 equatorial, 0.000
2: O1-C2-O3-C4 -1°; C2-O3-C4-B5 38°; O3-C4-B5-O6 55°; C4-B5-O6-H22 179°; C4-B5-O7-H23 -178°; O3 on C4 equatorial; B5 on C4 axial; C2 on C13 equatorial; C16 on C15 equatorial; S18 on C19 equatorial, 0.001
3: O1-C2-O3-C4 5°; C2-O3-C4-B5 -48°; O3-C4-B5-O6 136°; C4-B5-O6-H22 178°; C4-B5-O7-H23 5°; O3 on C4 equatorial; B5 on C4 axial; C2 on C13 equatorial; C16 on C15 equatorial; S18 on C19 equatorial, 0.283

## O=C(O[C@]1(B(O)O)CNCOC1)[C@H]1C[C@@H]2CCS[C@H]2CN1

1: O1-C2-O3-C4 -9°; C2-O3-C4-B5 49°; O3-C4-B5-O6 -139°; C4-B5-O6-H22 -178°; C4-B5-O7-H23 -6°; O3 on C4 equatorial; B5 on C4 axial; C2 on C13 axial; C16 on C15 equatorial; S18 on C19 equatorial, 0.000
2: O1-C2-O3-C4 -5°; C2-O3-C4-B5 -52°; O3-C4-B5-O6 -30°; C4-B5-O6-H22 -175°; C4-B5-O7-H23 -2°; hydrogen bond O7-H···O11 2.13 Å, 0.016
3: O1-C2-O3-C4 3°; C2-O3-C4-B5 -54°; O3-C4-B5-O6 -37°; C4-B5-O6-H22 8°; C4-B5-O7-H23 -4°; hydrogen bond O7-H···O11 2.01 Å, 0.164
4: O1-C2-O3-C4 -22°; C2-O3-C4-B5 -55°; O3-C4-B5-O6 -19°; C4-B5-O6-H22 7°; C4-B5-O7-H23 177°; hydrogen bond O6-H···N21 2.07 Å, 0.258
5: O1-C2-O3-C4 -7°; C2-O3-C4-B5 43°; O3-C4-B5-O6 -135°; C4-B5-O6-H22 19°; C4-B5-O7-H23 178°, 0.451

## O=C(O[C@]1(B(O)O)CNCOC1)[C@@H]1C[C@H]2CCS[C@@H]2CN1

1: O1-C2-O3-C4 2°; C2-O3-C4-B5 -43°; O3-C4-B5-O6 -54°; C4-B5-O6-H22 -179°; C4-B5-O7-H23 -17°, 0.000
2: O1-C2-O3-C4 -3°; C2-O3-C4-B5 39°; O3-C4-B5-O6 -134°; C4-B5-O6-H22 -177°; C4-B5-O7-H23 -180°, 0.072
3: O1-C2-O3-C4 -3°; C2-O3-C4-B5 37°; O3-C4-B5-O6 -132°; C4-B5-O6-H22 -177°; C4-B5-O7-H23 180°, 0.098
4: O1-C2-O3-C4 6°; C2-O3-C4-B5 -50°; O3-C4-B5-O6 -46°; C4-B5-O6-H22 8°; C4-B5-O7-H23 177°, 0.142
5: O1-C2-O3-C4 3°; C2-O3-C4-B5 -32°; O3-C4-B5-O6 -64°; C4-B5-O6-H22 179°; C4-B5-O7-H23 177°, 0.353

## O=C[C@H](O)C(=O)CCCl

1: O1-C2-C3-O4 -2°; C2-C3-O4-H12 4°; C2-C3-C5-O6 -70°; C3-C5-C7-C8 -162°; C5-C7-C8-Cl9 72°; hydrogen bond O4-H···O1 2.03 Å, 0.000
2: O1-C2-C3-O4 -3°; C2-C3-O4-H12 5°; C2-C3-C5-O6 -59°; C3-C5-C7-C8 170°; C5-C7-C8-Cl9 -74°; hydrogen bond O4-H···O1 2.03 Å, 0.017
3: O1-C2-C3-O4 -5°; C2-C3-O4-H12 6°; C2-C3-C5-O6 -50°; C3-C5-C7-C8 61°; C5-C7-C8-Cl9 55°; hydrogen bond O4-H···O1 2.01 Å, 0.035

16
O=C[C@H](O)C(=O)CCCl conformer 1, 0.000 eV
O 0.073 2.172 2.153
C 0.839 1.557 1.453
C 0.575 1.423 -0.035
O -0.625 2.037 -0.381
C 0.618 -0.067 -0.375
O 1.680 -0.642 -0.343
C -0.686 -0.742 -0.719
C -0.593 -2.245 -0.612
Cl -0.505 -2.741 1.102
H 1.741 1.066 1.841
H 1.427 1.876 -0.555
H -0.959 2.448 0.429
H -0.937 -0.450 -1.743
H -1.482 -0.344 -0.092
H 0.305 -2.622 -1.092
H -1.470 -2.725 -1.031

16
O=C[C@H](O)C(=O)CCCl conformer 2, 0.017 eV
O 0.575 2.676 -1.781
C -0.308 2.133 -1.163
C -0.016 1.467 0.168
O 1.342 1.540 0.468
C -0.551 0.035 0.102
O -1.729 -0.134 -0.107
C 0.443 -1.088 0.249
C -0.227 -2.431 0.414
Cl -0.925 -2.586 2.049
H -1.343 2.079 -1.523
H -0.626 1.977 0.923
H 1.742 2.079 -0.230
H 1.121 -0.869 1.072
H 1.063 -1.083 -0.655
H -1.046 -2.554 -0.288
H 0.486 -3.241 0.301

16
O=C[C@H](O)C(=O)CCCl conformer 3, 0.035 eV
O -2.404 0.934 1.947
C -2.222 0.213 0.996
C -0.838 -0.340 0.715
O 0.086 0.191 1.617
C -0.494 -0.068 -0.752
O -1.301 -0.369 -1.600
C 0.841 0.555 -1.075
C 2.014 -0.306 -0.633
Cl 1.891 -1.954 -1.316
H -3.019 -0.065 0.297
H -0.902 -1.433 0.804
H -0.434 0.710 2.248
H 0.920 1.511 -0.553
H 0.865 0.721 -2.149
H 2.047 -0.413 0.445
H 2.948 0.113 -0.992

## CC[C@H]1C[C@@H](C)CCC1=O

1: C1-C2-C3-C4 165°, 0.000
2: C1-C2-C3-C4 63°, 0.016
3: C1-C2-C3-C4 -55°, 0.033
4: C1-C2-C3-C4 -57°, 0.177
5: C1-C2-C3-C4 69°, 0.182